Relaxed molecules, calculated positions (Å). Atoms in no particular order

atom,x (Å),y (Å),z (Å)
C1,1.159,0.934,0.789
H2,1.200,2.031,0.790
C3,-1.736,-2.332,-3.489
C4,0.502,-1.051,-2.806
C5,0.250,0.412,-2.574
H6,2.971,-0.495,3.407
H7,0.449,2.119,-1.335
H8,-1.006,2.356,2.057
H9,0.924,-1.491,-1.903
H10,-2.629,-2.837,-3.762
C11,-1.166,1.315,1.817
H12,1.134,-0.317,3.266
S13,-0.797,-1.060,0.955
H14,-0.305,0.961,-3.322
C15,-0.721,-1.764,-3.177
H16,-3.244,1.046,2.545
C17,0.669,1.070,-1.498
O18,1.438,0.472,-0.538
H19,-3.080,-1.440,1.713
C20,2.116,-0.165,2.837
C21,-0.218,0.536,1.215
C22,-2.373,0.609,2.080
H23,3.262,0.551,1.227
C24,-2.312,-0.687,1.659
C25,2.274,0.409,1.648
H26,1.240,-1.186,-3.601

SMILES: C#CC/C=C\O[C@H](C=C)c1cccs1

---

atom,x (Å),y (Å),z (Å)
H1,-3.486,0.685,-2.507
H2,-3.976,0.602,-0.074
O3,0.920,1.018,-1.871
H4,-1.141,0.871,-3.292
H5,2.916,-1.224,2.568
H6,0.637,-3.135,3.285
H7,2.606,-1.186,-1.371
C8,2.242,-0.892,0.648
H9,0.207,0.883,0.773
H10,1.925,1.578,-0.139
H11,-2.106,0.703,1.543
H12,-0.269,-0.921,3.277
H13,-0.394,-2.262,1.277
C14,2.329,-0.485,-0.593
C15,-2.957,0.684,-0.424
C16,2.047,0.932,-1.008
C17,-0.323,0.893,-1.321
C18,-0.588,0.846,0.044
Si19,0.425,-1.933,2.454
C20,-2.680,0.732,-1.789
C21,-1.908,0.744,0.481
H22,2.871,1.316,-1.605
C23,-1.373,0.834,-2.237
C24,2.075,-1.283,1.885

SMILES: [SiH3]C=C=CCOc1ccccc1